## Bond strengths of CS(=O)(=O)c1ccc2nc(S)[nH]c2c1 (computed, isolated molecules, 298.15 K, ±0.6 kcal/mol)

| bond | radicals formed | bond dissociation enthalpy (kcal/mol) |
| --- | --- | --- |
| C-H | CS(=O)(=O)c1[c]c2[nH]c(S)nc2cc1 + hydrogen atom ([H]) | 115.6 |
| C-H | CS(=O)(=O)c1c[c]c2nc(S)[nH]c2c1 + hydrogen atom ([H]) | 115.2 |
| C-H | CS(=O)(=O)c1[c]cc2nc(S)[nH]c2c1 + hydrogen atom ([H]) | 114.6 |
| C-H | [CH2]S(=O)(=O)c1ccc2nc(S)[nH]c2c1 + hydrogen atom ([H]) | 104.1 |
| N-H | CS(=O)(=O)c1ccc2c(c1)[N]C(S)=N2 + hydrogen atom ([H]) | 96.4 |
| C-S | CS(=O)(=O)c1ccc2n[c][nH]c2c1 + sulfanyl radical ([SH]) | 92.3 |
| C-S | C[S](=O)=O + Sc1nc2cc[c]cc2[nH]1 | 84.6 |
| S-H | CS(=O)(=O)c1ccc2nc([S])[nH]c2c1 + hydrogen atom ([H]) | 81.0 |
| C-S | methyl radical ([CH3]) + O=[S](=O)c1ccc2nc(S)[nH]c2c1 | 71.7 |